# Conformers, calculated (gas phase, atoms numbered as in the SMILES, hydrogens last, from a machine-learned potential, ±0.1 kcal/mol)

## NS(=O)(=O)[C@H]1CCC[C@H](Oc2ccc3[nH]nnc3c2)[C@@H]1CO

conformer	shape	ΔE (kcal/mol)
1	H23-N1-S2-O3 8°; N1-S2-C5-C6 168°; C8-C9-O10-C11 162°; C9-O10-C11-C12 173°; C9-C20-C21-O22 178°; S2 on C5 axial; O10 on C9 equatorial; C21 on C20 axial	0.00
2	H23-N1-S2-O3 -2°; N1-S2-C5-C6 59°; C8-C9-O10-C11 167°; C9-O10-C11-C12 -18°; C9-C20-C21-O22 -73°; S2 on C5 axial; O10 on C9 equatorial; C21 on C20 axial	2.50
3	H23-N1-S2-O3 6°; N1-S2-C5-C6 164°; C8-C9-O10-C11 167°; C9-O10-C11-C12 -20°; C9-C20-C21-O22 -72°; S2 on C5 axial; O10 on C9 equatorial; C21 on C20 axial	2.58
4	H23-N1-S2-O3 -178°; N1-S2-C5-C6 163°; C8-C9-O10-C11 74°; C9-O10-C11-C12 61°; C9-C20-C21-O22 174°; S2 on C5 axial; O10 on C9 equatorial; C21 on C20 axial	3.13

## C1CS[C@H](NC[C@H]2CSCC[C@H]3CNC[C@H]32)C1

conformer	shape	ΔE (kcal/mol)
1	S3-C4-N5-C6 63°; C4-N5-C6-C7 180°; N5-C6-C7-C8 177°	0.00
2	S3-C4-N5-C6 63°; C4-N5-C6-C7 -163°; N5-C6-C7-C8 74°	0.33
3	S3-C4-N5-C6 70°; C4-N5-C6-C7 -83°; N5-C6-C7-C8 173°; hydrogen bond N5-H···N14 2.02 Å	0.75
4	S3-C4-N5-C6 137°; C4-N5-C6-C7 74°; N5-C6-C7-C8 60°	0.89
5	S3-C4-N5-C6 64°; C4-N5-C6-C7 -176°; N5-C6-C7-C8 75°	1.56